Bond dissociation enthalpies (computed, isolated molecules, 298.15 K, from a machine-learned potential, ±0.02 eV):

O=Cc1ccc(CO)cn1

| bond | radicals formed | bond dissociation enthalpy (eV) |
| --- | --- | --- |
| C-H | O=Cc1[c]cc(CO)cn1 + [H] (hydrogen atom) | 4.985 |
| C-H | O=Cc1c[c]c(CO)cn1 + [H] (hydrogen atom) | 4.882 |
| C-H | O=Cc1ccc(CO)[c]n1 + [H] (hydrogen atom) | 4.653 |
| O-H | [O]Cc1ccc(C=O)nc1 + [H] (hydrogen atom) | 4.576 |
| C-C | O=Cc1cc[c]cn1 + [CH2]O | 4.334 |
| C-C | [CH]=O (formyl radical) + OCc1cc[c]nc1 | 4.080 |
| C-H | O=[C]c1ccc(CO)cn1 + [H] (hydrogen atom) | 4.051 |
| C-H | O=Cc1ccc([CH]O)cn1 + [H] (hydrogen atom) | 3.505 |
| C-O | [CH2]c1ccc(C=O)nc1 + [OH] (hydroxyl radical) | 3.471 |

O=Cc1ccc(Cl)cn1

| bond | radicals formed | bond dissociation enthalpy (eV) |
| --- | --- | --- |
| C-H | O=Cc1[c]cc(Cl)cn1 + [H] (hydrogen atom) | 4.994 |
| C-H | O=Cc1c[c]c(Cl)cn1 + [H] (hydrogen atom) | 4.950 |
| C-H | O=Cc1ccc(Cl)[c]n1 + [H] (hydrogen atom) | 4.742 |
| C-Cl | O=Cc1cc[c]cn1 + [Cl] (chlorine atom) | 4.189 |
| C-C | [CH]=O (formyl radical) + Clc1cc[c]nc1 | 4.104 |
| C-H | O=[C]c1ccc(Cl)cn1 + [H] (hydrogen atom) | 4.059 |

O=Cc1ccc(Cl)nc1

| bond | radicals formed | bond dissociation enthalpy (eV) |
| --- | --- | --- |
| C-H | O=Cc1c[c]c(Cl)nc1 + [H] (hydrogen atom) | 4.976 |
| C-H | O=Cc1[c]cc(Cl)nc1 + [H] (hydrogen atom) | 4.940 |
| C-H | O=Cc1[c]nc(Cl)cc1 + [H] (hydrogen atom) | 4.700 |
| C-C | [CH]=O (formyl radical) + Clc1cc[c]cn1 | 4.310 |
| C-Cl | O=Cc1cc[c]nc1 + [Cl] (chlorine atom) | 4.027 |
| C-H | O=[C]c1ccc(Cl)nc1 + [H] (hydrogen atom) | 3.961 |

O=Cc1ccc(F)nc1

| bond | radicals formed | bond dissociation enthalpy (eV) |
| --- | --- | --- |
| C-F | O=Cc1cc[c]nc1 + [F] (fluorine atom) | 5.491 |
| C-H | O=Cc1c[c]c(F)nc1 + [H] (hydrogen atom) | 5.002 |
| C-H | O=Cc1[c]cc(F)nc1 + [H] (hydrogen atom) | 4.959 |
| C-H | O=Cc1[c]nc(F)cc1 + [H] (hydrogen atom) | 4.722 |
| C-C | [CH]=O (formyl radical) + Fc1cc[c]cn1 | 4.342 |
| C-H | O=[C]c1ccc(F)nc1 + [H] (hydrogen atom) | 3.958 |

O=Cc1ccc(S)nc1

| bond | radicals formed | bond dissociation enthalpy (eV) |
| --- | --- | --- |
| C-H | O=Cc1c[c]c(S)nc1 + [H] (hydrogen atom) | 4.934 |
| C-H | O=Cc1[c]cc(S)nc1 + [H] (hydrogen atom) | 4.926 |
| C-H | O=Cc1[c]nc(S)cc1 + [H] (hydrogen atom) | 4.683 |
| C-C | [CH]=O (formyl radical) + Sc1cc[c]cn1 | 4.344 |
| C-H | O=[C]c1ccc(S)nc1 + [H] (hydrogen atom) | 3.954 |
| S-H | O=Cc1ccc([S])nc1 + [H] (hydrogen atom) | 3.806 |
| C-S | O=Cc1cc[c]nc1 + [SH] (sulfanyl radical) | 3.725 |

O=Cc1ccc([N+](=O)[O-])nc1

| bond | radicals formed | bond dissociation enthalpy (eV) |
| --- | --- | --- |
| C-H | O=Cc1c[c]c([N+](=O)[O-])nc1 + [H] (hydrogen atom) | 5.011 |
| C-H | O=Cc1[c]cc([N+](=O)[O-])nc1 + [H] (hydrogen atom) | 4.956 |
| C-H | O=Cc1[c]nc([N+](=O)[O-])cc1 + [H] (hydrogen atom) | 4.724 |
| C-C | [CH]=O (formyl radical) + O=[N+]([O-])c1cc[c]cn1 | 4.252 |
| C-H | O=[C]c1ccc([N+](=O)[O-])nc1 + [H] (hydrogen atom) | 3.976 |
| C-N | O=Cc1cc[c]nc1 + O=[N+][O-] | 2.813 |